## Computed conformers (gas phase, atoms numbered as in the SMILES, hydrogens last, from a machine-learned potential, ±0.4 kJ/mol)

### CC(C)/C(CCO)=N/O

| conformer | shape | energy above the lowest (kJ/mol) |
| --- | --- | --- |
| 1 | C1-C2-C4-C5 -76°; C2-C4-C5-C6 -93°; C4-C5-C6-O7 -65°; C5-C6-O7-H21 3°; C4-N8-O9-H22 -180°; hydrogen bond O7-H···O9 1.96 Å | 0.00 |
| 2 | C1-C2-C4-C5 -68°; C2-C4-C5-C6 -101°; C4-C5-C6-O7 -78°; C5-C6-O7-H21 29°; C4-N8-O9-H22 179°; hydrogen bond O7-H···O9 1.92 Å | 0.02 |
| 3 | C1-C2-C4-C5 67°; C2-C4-C5-C6 105°; C4-C5-C6-O7 -177°; C5-C6-O7-H21 -174°; C4-N8-O9-H22 -178° | 3.56 |
| 4 | C1-C2-C4-C5 164°; C2-C4-C5-C6 -101°; C4-C5-C6-O7 63°; C5-C6-O7-H21 71°; C4-N8-O9-H22 180° | 5.04 |
| 5 | C1-C2-C4-C5 -162°; C2-C4-C5-C6 100°; C4-C5-C6-O7 -176°; C5-C6-O7-H21 -176°; C4-N8-O9-H22 -179° | 5.05 |

### CC(C)/C(CCO)=N\O

| conformer | shape | energy above the lowest (kJ/mol) |
| --- | --- | --- |
| 1 | C1-C2-C4-C5 -91°; C2-C4-C5-C6 177°; C4-C5-C6-O7 -64°; C5-C6-O7-H21 65°; C4-N8-O9-H22 178°; hydrogen bond O7-H···N8 2.17 Å | 0.00 |
| 2 | C1-C2-C4-C5 -115°; C2-C4-C5-C6 177°; C4-C5-C6-O7 64°; C5-C6-O7-H21 -64°; C4-N8-O9-H22 -179°; hydrogen bond O7-H···N8 2.15 Å | 5.41 |
| 3 | C1-C2-C4-C5 65°; C2-C4-C5-C6 117°; C4-C5-C6-O7 69°; C5-C6-O7-H21 -43°; C4-N8-O9-H22 178°; hydrogen bond O7-H···N8 2.06 Å | 6.33 |
| 4 | C1-C2-C4-C5 91°; C2-C4-C5-C6 -173°; C4-C5-C6-O7 178°; C5-C6-O7-H21 179°; C4-N8-O9-H22 -179° | 9.90 |

### CC(C)/C(CN(C)C)=N/O

| conformer | shape | energy above the lowest (kJ/mol) |
| --- | --- | --- |
| 1 | C1-C2-C4-C5 -156°; C2-C4-C5-N6 70°; C4-C5-N6-C7 70°; C4-N9-O10-H26 -180° | 0.00 |
| 2 | C1-C2-C4-C5 56°; C2-C4-C5-N6 138°; C4-C5-N6-C7 172°; C4-N9-O10-H26 18°; hydrogen bond O10-H···N6 1.80 Å | 0.29 |
| 3 | C1-C2-C4-C5 -161°; C2-C4-C5-N6 -139°; C4-C5-N6-C7 -172°; C4-N9-O10-H26 -16°; hydrogen bond O10-H···N6 1.80 Å | 0.73 |
| 4 | C1-C2-C4-C5 39°; C2-C4-C5-N6 61°; C4-C5-N6-C7 -168°; C4-N9-O10-H26 -180° | 1.14 |
| 5 | C1-C2-C4-C5 68°; C2-C4-C5-N6 83°; C4-C5-N6-C7 66°; C4-N9-O10-H26 -178° | 2.83 |

### CC(C)/C(CP(C)C)=N/O

| conformer | shape | energy above the lowest (kJ/mol) |
| --- | --- | --- |
| 1 | C1-C2-C4-C5 -157°; C2-C4-C5-P6 80°; C4-C5-P6-C7 177°; C4-N9-O10-H26 -178° | 0.00 |
| 2 | C1-C2-C4-C5 -153°; C2-C4-C5-P6 93°; C4-C5-P6-C7 50°; C4-N9-O10-H26 -178° | 1.58 |
| 3 | C1-C2-C4-C5 68°; C2-C4-C5-P6 89°; C4-C5-P6-C7 173°; C4-N9-O10-H26 -177° | 3.11 |
| 4 | C1-C2-C4-C5 39°; C2-C4-C5-P6 76°; C4-C5-P6-C7 169°; C4-N9-O10-H26 -176° | 4.17 |
| 5 | C1-C2-C4-C5 -157°; C2-C4-C5-P6 103°; C4-C5-P6-C7 -69°; C4-N9-O10-H26 178° | 5.71 |

### CC(C)/C(CP(C)C)=N\O

| conformer | shape | energy above the lowest (kJ/mol) |
| --- | --- | --- |
| 1 | C1-C2-C4-C5 -26°; C2-C4-C5-P6 -70°; C4-C5-P6-C7 -170°; C4-N9-O10-H26 -177° | 0.00 |
| 2 | C1-C2-C4-C5 -92°; C2-C4-C5-P6 -91°; C4-C5-P6-C7 -179°; C4-N9-O10-H26 180° | 4.02 |
| 3 | C1-C2-C4-C5 -33°; C2-C4-C5-P6 -178°; C4-C5-P6-C7 75°; C4-N9-O10-H26 -177° | 7.28 |
| 4 | C1-C2-C4-C5 101°; C2-C4-C5-P6 89°; C4-C5-P6-C7 52°; C4-N9-O10-H26 179° | 12.46 |

### CC(C)/C(Cc1ccc([N+](=O)[O-])cc1)=N/O

| conformer | shape | energy above the lowest (kJ/mol) |
| --- | --- | --- |
| 1 | C1-C2-C4-C5 71°; C2-C4-C5-C6 90°; C4-C5-C6-C7 -138°; C8-C9-N10-O11 180°; C4-N15-O16-H30 -176° | 0.00 |
| 2 | C1-C2-C4-C5 67°; C2-C4-C5-C6 88°; C4-C5-C6-C7 46°; C8-C9-N10-O11 -179°; C4-N15-O16-H30 -177° | 0.05 |
| 3 | C1-C2-C4-C5 77°; C2-C4-C5-C6 81°; C4-C5-C6-C7 56°; C8-C9-N10-O11 1°; C4-N15-O16-H30 -177° | 0.70 |
| 4 | C1-C2-C4-C5 118°; C2-C4-C5-C6 -75°; C4-C5-C6-C7 -67°; C8-C9-N10-O11 179°; C4-N15-O16-H30 177° | 4.63 |